**Geometry (computed, isolated molecules, Å, at the energy minimum)**

24
C11H10N2O
C -1.121 1.569 1.262
H 2.786 0.943 -1.102
H 0.767 -4.383 -2.089
C -0.549 -0.503 0.085
O 2.461 3.168 -0.343
H 1.965 -2.961 -2.097
H -2.986 1.593 2.286
C 0.398 -1.240 -0.700
H -3.586 -0.721 1.614
H -2.060 -2.047 0.261
C -1.786 -1.038 0.525
C -2.310 1.021 1.668
H -0.814 -3.067 -0.842
H 0.586 3.312 0.161
C -2.648 -0.294 1.291
C 0.135 -2.630 -1.115
C -0.225 0.827 0.454
H -0.853 2.565 1.584
H 3.096 3.364 0.350
N 1.343 2.678 0.387
C 1.842 0.562 -0.746
C 1.007 -3.368 -1.808
N 1.543 -0.712 -1.082
C 1.009 1.362 -0.004
SMILES: C=Cc1ncc(NO)c2ccccc12

31
C13H10N4O4
C 1.283 -1.850 -0.640
C -1.712 1.744 0.607
O 1.958 -2.953 -1.070
N -2.566 0.870 -0.019
H -1.570 3.647 1.605
N 1.936 1.573 2.464
H 1.244 -3.415 -2.643
C -0.915 -2.805 -1.458
H -2.738 -0.910 -0.989
C -0.089 -1.772 -0.835
H -3.940 4.250 1.402
H -4.266 2.650 0.517
C 1.482 0.148 0.464
O 2.327 2.653 2.871
H 3.838 1.271 -0.335
O 1.256 0.779 3.096
C -2.060 -0.242 -0.473
O 0.513 -3.785 -3.159
N 2.044 -0.938 -0.027
H 2.876 -2.829 -0.802
C 2.353 1.140 1.119
C 3.492 1.613 0.629
C -2.279 2.993 1.117
N -0.424 1.556 0.778
C 0.094 0.389 0.317
H -1.930 -2.883 -1.095
C -0.683 -0.582 -0.334
C -3.570 3.317 1.005
H 4.071 2.332 1.187
H -1.399 -4.312 -2.830
C -0.627 -3.649 -2.467
SMILES: C=Cc1ncc2c(/C=C\O)c(O)nc(C(=C)[N+](=O)[O-])c2n1

38
C12H18N6O2
H -3.306 -2.505 2.173
C 0.392 -2.217 -1.179
C 0.043 6.169 -0.178
H 0.058 1.669 -0.820
C -1.480 -2.931 0.329
H -1.856 -1.903 0.457
C -1.830 -2.746 -2.018
H 1.447 -2.376 -1.382
C 0.023 -2.917 0.129
N 0.861 1.318 -0.325
H -0.150 -2.338 -3.135
N 1.068 3.530 0.123
N 0.234 -0.756 -1.090
C 1.199 -0.021 -0.452
H -0.496 5.377 -0.677
H 3.198 1.133 1.132
H -2.325 -3.188 -2.880
H -2.229 -1.728 -1.900
N -2.185 -3.481 -0.825
O 2.250 -0.493 -0.067
C -3.090 -3.547 1.921
O -1.751 -3.681 1.473
N 2.824 4.476 1.422
H 0.371 -3.949 0.088
H -3.181 -4.158 2.814
H 4.241 3.173 2.148
H 0.522 -2.419 0.960
H 1.691 6.686 1.035
C 1.705 4.557 0.698
H -0.327 7.179 -0.268
H -0.705 -0.396 -1.072
C 2.770 2.113 1.015
N -0.388 -2.778 -2.256
C 3.333 3.248 1.564
H -1.877 -4.442 -0.937
C 1.141 5.904 0.532
C 1.598 2.321 0.283
H -3.797 -3.885 1.165
SMILES: C=Cc1nccc(NC(=O)N[C@H]2C[C@H](OC)NCN2)n1